Computed conformers (isolated molecules, atoms numbered as in the SMILES, hydrogens last, ±0.1 kcal/mol)

**O=C(N[C@@H]1CCCCc2conc21)c1ncn[nH]1**

conformer: shape | energy above the lowest (kcal/mol)
1: O1-C2-N3-C4 2°; C2-N3-C4-C5 -77°; O1-C2-C14-N15 179° | 0.00
2: O1-C2-N3-C4 2°; C2-N3-C4-C5 -72°; O1-C2-C14-N15 179° | 1.82
3: O1-C2-N3-C4 3°; C2-N3-C4-C5 -72°; O1-C2-C14-N15 178° | 4.08

**O=C(N[C@@H]1CCCCc2nncnc21)N[C@@]12CC[C@@H]1C[C@H]1C[C@@H]1C2**

1: O1-C2-N3-C4 9°; C2-N3-C4-C5 -83°; O1-C2-N15-C16 12°; C2-N15-C16-C17 56° | 0.00
2: O1-C2-N3-C4 9°; C2-N3-C4-C5 -85°; O1-C2-N15-C16 8°; C2-N15-C16-C17 -145° | 0.69
3: O1-C2-N3-C4 16°; C2-N3-C4-C5 -145°; O1-C2-N15-C16 8°; C2-N15-C16-C17 57° | 1.64
4: O1-C2-N3-C4 6°; C2-N3-C4-C5 -83°; O1-C2-N15-C16 160°; C2-N15-C16-C17 -152° | 2.69

**O=C(N[C@@H]1CCCCc2nncnc21)N[C@@]12CC[C@H]1C[C@H]1C[C@H]1C2**

1: O1-C2-N3-C4 12°; C2-N3-C4-C5 -82°; O1-C2-N15-C16 8°; C2-N15-C16-C17 69°; hydrogen bond N3-H···N13 2.07 Å | 0.00
2: O1-C2-N3-C4 21°; C2-N3-C4-C5 -154°; O1-C2-N15-C16 8°; C2-N15-C16-C17 71° | 0.21
3: O1-C2-N3-C4 18°; C2-N3-C4-C5 -163°; O1-C2-N15-C16 179°; C2-N15-C16-C17 74° | 0.32
4: O1-C2-N3-C4 15°; C2-N3-C4-C5 -124°; O1-C2-N15-C16 8°; C2-N15-C16-C17 69° | 0.33
5: O1-C2-N3-C4 -17°; C2-N3-C4-C5 79°; O1-C2-N15-C16 164°; C2-N15-C16-C17 81° | 1.05

**O=C(N[C@@H]1CCCN1)C1CCCCC1**

1: O1-C2-N3-C4 4°; C2-N3-C4-C5 -76°; O1-C2-C9-C10 -49°; C2 on C9 equatorial | 0.00
2: O1-C2-N3-C4 7°; C2-N3-C4-C5 -172°; O1-C2-C9-C10 -55°; C2 on C9 equatorial | 0.65
3: O1-C2-N3-C4 1°; C2-N3-C4-C5 175°; O1-C2-C9-C10 65°; C2 on C9 equatorial | 1.05
4: O1-C2-N3-C4 9°; C2-N3-C4-C5 -175°; O1-C2-C9-C10 -147°; C2 on C9 axial | 1.86
5: O1-C2-N3-C4 -1°; C2-N3-C4-C5 58°; O1-C2-C9-C10 53°; C2 on C9 equatorial | 2.34

**O=C(N[C@@H]1CCCN1)c1ccncc1C(=O)c1nnc[nH]1**

1: O1-C2-N3-C4 18°; C2-N3-C4-C5 -126°; O1-C2-C9-C10 133°; C13-C14-C15-O16 -41°; C14-C15-C17-N18 -12° | 0.00
2: O1-C2-N3-C4 -4°; C2-N3-C4-C5 -72°; O1-C2-C9-C10 -137°; C13-C14-C15-O16 46°; C14-C15-C17-N18 9° | 2.04
3: O1-C2-N3-C4 -12°; C2-N3-C4-C5 43°; O1-C2-C9-C10 -141°; C13-C14-C15-O16 44°; C14-C15-C17-N18 8° | 3.35
4: O1-C2-N3-C4 4°; C2-N3-C4-C5 -78°; O1-C2-C9-C10 30°; C13-C14-C15-O16 132°; C14-C15-C17-N18 -7°; hydrogen bond N3-H···O16 1.89 Å | 5.04
5: O1-C2-N3-C4 5°; C2-N3-C4-C5 56°; O1-C2-C9-C10 118°; C13-C14-C15-O16 141°; C14-C15-C17-N18 0° | 6.65

**O=C(N[C@@H]1CCCN1)c1ncco1**

1: O1-C2-N3-C4 4°; C2-N3-C4-C5 -78°; O1-C2-C9-N10 -180° | 0.00
2: O1-C2-N3-C4 4°; C2-N3-C4-C5 -83°; O1-C2-C9-N10 -179° | 1.14
3: O1-C2-N3-C4 -2°; C2-N3-C4-C5 -81°; O1-C2-C9-N10 178° | 1.95
4: O1-C2-N3-C4 -3°; C2-N3-C4-C5 58°; O1-C2-C9-N10 178° | 2.50
5: O1-C2-N3-C4 4°; C2-N3-C4-C5 -78°; O1-C2-C9-N10 -1° | 3.04